# Computed enthalpies of isomers of C10H16N6Si (gas phase, 298.15 K, from a machine-learned potential, ±1.1 kJ/mol)

isomer	ΔH relative to the lowest isomer listed (kJ/mol)
C[Si](C)(C)n1c(N)ccc1/N=C\c1nnc[nH]1	22
C[Si](C)(C)n1c(N)ccc1/N=C/c1nnc[nH]1	0